Calculated tautomers (gas phase, 298.15 K, ±3 kJ/mol):

| tautomer A | tautomer B | ΔH (A to B) (kJ/mol) | ΔG (A to B) (kJ/mol) | B at equilibrium (%) |
| --- | --- | --- | --- | --- |
| CC(=O)c1ccc(C=O)nn1 | C=C(O)c1ccc(C=O)nn1 | 32.8 | 36.5 | <1 |
| O=C(O)C1CC(C(F)(F)F)CCC1=O | O=C(O)C1CC(C(F)(F)F)CC=C1O | 31.6 | 33.6 | <1 |
| O=C(O)C1CC(C(F)(F)F)CCC1=O | OC1=CCC(C(F)(F)F)CC1=C(O)O | 98.4 | 99.4 | <1 |
| O=C(O)C1CC(C(F)(F)F)CCC1=O | O=C(O)C1=C(O)CCC(C(F)(F)F)C1 | -19.4 | -16.1 | >99 |